Calculated electron affinities of radicals (isolated molecules, 298.15 K, ±1.8 kJ/mol)

radical,anion,electron affinity (kJ/mol)
COCC[CH]C=O,COCC[CH-]C=O,179